Enthalpies of isomers, calculated (gas phase, 298.15 K)

**C15H28N2OS (±1.2 kJ/mol)**

isomer: enthalpy above the lowest of these (kJ/mol)
- C1C[C@@H]2CCNC[C@@H](CO[C@@H]3CCCNCS3)[C@@H]2C1: 7
- C1C[C@@H]2CCNC[C@@H](CO[C@@H]3CCCNCS3)[C@H]2C1: 8
- C1C[C@@H]2CCNC[C@@H](CO[C@H]3CCCNCS3)[C@H]2C1: 0
- C1C[C@@H]2CCNC[C@H](CO[C@@H]3CCCNCS3)[C@@H]2C1: 18

**C3H8N2O3 (±1.5 kJ/mol)**

- O=[N+]([O-])NCCCO: 57
- C[C@@H](O)CN[N+](=O)[O-]: 42
- NC[C@@H](CO)[N+](=O)[O-]: 4
- CO[C@@H](N)C[N+](=O)[O-]: 32
- NC[C@@H](O)C[N+](=O)[O-]: 0
- N[C@@H](CO)C[N+](=O)[O-]: 7
- COC[C@@H](N)[N+](=O)[O-]: 34
- NCCCO[N+](=O)[O-]: 123

**C7H13NO3S2 (±1 kJ/mol)**

- NS(=O)(=O)[C@@H]1CSC[C@H]2CCO[C@H]21: 5
- NS(=O)(=O)[C@@H]1CSC[C@H]2CCO[C@@H]21: 19
- NS(=O)(=O)[C@@H]1CSC[C@@H]2CCO[C@@H]21: 0
- NS(=O)(=O)[C@@H]1CSC[C@@H]2CCO[C@H]21: 0

**C15H32N2OSi (±1.2 kJ/mol)**

- C[Si](C)(C)[C@@H]1C[C@@H](C[C@@H]2CCCC[C@@H]2NO)[C@@H](N)C1: 30
- C[Si](C)(C)[C@@H]1C[C@@H](C[C@H]2CCCC[C@@H]2NO)[C@@H](N)C1: 7
- C[Si](C)(C)[C@@H]1C[C@H](C[C@@H]2CCCC[C@@H]2NO)[C@H](N)C1: 0
- C[Si](C)(C)[C@@H]1C[C@@H](C[C@@H]2CCCC[C@H]2NO)[C@H](N)C1: 19

**C13H18Cl2FNO2 (±1.2 kJ/mol)**

- C=C[C@@H](O)[C@@]12CC[C@@H](Cl)[C@H]1[C@H](F)[C@@H](Cl)[C@@H]2NC(C)=O: 70
- C=C[C@@H](O)[C@@]12CC[C@H](Cl)[C@H]1[C@H](F)[C@H](Cl)[C@@H]2NC(C)=O: 69
- C=C[C@@H](O)[C@@]12CC[C@@H](Cl)[C@@H]1[C@@H](F)[C@@H](Cl)[C@@H]2NC(C)=O: 0
- C=C[C@@H](O)[C@]12CC[C@@H](Cl)[C@@H]1[C@@H](F)[C@@H](Cl)[C@@H]2NC(C)=O: 75

**C10H12F3NO2S (±3 kJ/mol)**

- C#C[C@@H]1CS[C@@H](NC(C)=O)[C@@H](OC(F)(F)F)C1: 104
- O=S(=O)(CCc1ccccc1)NCC(F)(F)F: 0
- CN(C)c1c(C(F)(F)F)cccc1S(C)(=O)=O: 97
- O=S(=O)(CC(F)(F)F)NCCc1ccccc1: 16
- C[S@@](=O)[C@](N)(O)Cc1ccc(C(F)(F)F)cc1: 27
- CN(C)c1cc(C(F)(F)F)cc(S(C)(=O)=O)c1: 60
- CCc1cccc(S(=O)(=O)NCC(F)(F)F)c1: 13
- CCCNS(=O)(=O)c1cccc(C(F)(F)F)c1: 21
- CS(=O)(=O)[C@@H](N)Cc1ccc(C(F)(F)F)cc1: 4

**C9H13NO2 (±0.9 kJ/mol)**

- COC(=O)/C=C/C=C/C=C/CN: 0
- COC(=O)/C=C/C=C/C=C\CN: 7
- COC(=O)/C=C/C=C\C=C/CN: 14
- COC(=O)/C=C/C=C\C=C\CN: 7

**C7H13NOS (±0.8 kJ/mol)**

- C1CS[C@@H]2OCNC[C@H]2C1: 0
- C1CS[C@@H]2OCNC[C@@H]2C1: 16